Calculated reaction enthalpies from bond strengths (isolated molecules, 298.15 K, bond dissociation enthalpies in kJ/mol, ±2 kJ/mol)

O=CC1CN([N+](=O)[O-])CCO1 + C -> CN1CCOC(C=O)C1 + O=[NH+][O-]: ΔH 0.5 kJ/mol
  broken: N-N in O=CC1CN([N+](=O)[O-])CCO1 195.9, C-H in C 438.0
  formed: N-C in CN1CCOC(C=O)C1 338.9, N-H in O=[NH+][O-] 294.5